**Calculated electron affinities of radicals (gas phase, 298.15 K, from a machine-learned potential, ±2 kJ/mol)**

| radical | anion | electron affinity (kJ/mol) |
| --- | --- | --- |
| COC[CH]C(=O)N=CCOC | COCC=NC(=O)[CH-]COC | 231.0 |
| [CH2]C(=O)C(=O)Cc1ccc(C#N)cc1 | [CH2-]C(=O)C(=O)Cc1ccc(C#N)cc1 | 272.0 |
| CC(=O)C(=O)[CH]c1ccc(C#N)cc1 | CC(=O)C(=O)[CH-]c1ccc(C#N)cc1 | 293.1 |
| [O]C(=O)CC(O)CCCl | O=C([O-])CC(O)CCCl | 394.2 |
| O=C(O)[CH]C(O)CCCl | O=C(O)[CH-]C(O)CCCl | 240.0 |
| [CH2]C(=O)C=NN | [CH2-]C(=O)C=NN | 215.3 |
| NC(=O)[CH]C(CC[N+](=O)[O-])C(=O)O | NC(=O)[CH-]C(CC[N+](=O)[O-])C(=O)O | 273.0 |
| NC(=O)C[C](CC[N+](=O)[O-])C(=O)O | NC(=O)C[C-](CC[N+](=O)[O-])C(=O)O | 260.2 |
| NC(=O)CC(CC[N+](=O)[O-])C([O])=O | NC(=O)CC(CC[N+](=O)[O-])C(=O)[O-] | 418.1 |
| [O]C(=O)c1ccc(C2CC2)cc1CO | O=C([O-])c1ccc(C2CC2)cc1CO | 386.4 |